# Bonds broken and formed (computed, gas phase, 298.15 K, bond dissociation enthalpies in kJ/mol, ±2 kJ/mol)

O=P(O)(O)OCC1CO1 + N (ammonia) -> NC1CO1 (aminooxirane) + COP(=O)(O)O (methyl phosphate)
Broken: C-C in O=P(O)(O)OCC1CO1 417, N-H in N (ammonia) 449
Formed: C-N in NC1CO1 (aminooxirane) 408, C-H in COP(=O)(O)O (methyl phosphate) 419
ΔH = 866 - 827 = 39 kJ/mol

O=P(O)(O)OCCCO + Cl (hydrogen chloride) -> O=P(O)(O)OCCl + CCO (ethanol)
Broken: C-C in O=P(O)(O)OCCCO 400, Cl-H in Cl (hydrogen chloride) 431
Formed: C-Cl in O=P(O)(O)OCCl 351, C-H in CCO (ethanol) 426
ΔH = 831 - 777 = 54 kJ/mol